A distorted molecule, calculated positions (Å) and forces (meV/Å, ±9). Atoms in the order of the SMILES, hydrogens last

C=C[C@H](S/C=C\[C@H]1CO1)c1ccc(C)cc1

Energy above the relaxed shape: 8184 meV

| atom | x (Å) | y (Å) | z (Å) | Fx (meV/Å) | Fy (meV/Å) | Fz (meV/Å) |
| --- | --- | --- | --- | --- | --- | --- |
| C1 | 1.616 | -1.671 | -2.538 | -1841 | -249 | 2938 |
| C2 | 1.671 | -0.864 | -1.447 | -1760 | -1232 | -3397 |
| C3 | 0.411 | -0.626 | -0.758 | -386 | -737 | 4541 |
| S4 | -0.490 | 0.895 | -1.024 | 1833 | 1093 | 5720 |
| C5 | -0.977 | 0.798 | -2.515 | 11957 | -8685 | -1983 |
| C6 | -1.835 | 1.335 | -3.105 | -13528 | 6186 | -9196 |
| C7 | -2.880 | 2.088 | -2.364 | -2009 | 1294 | -2220 |
| C8 | -3.458 | 3.290 | -3.016 | -3644 | -1078 | 5748 |
| O9 | -4.287 | 1.988 | -2.942 | 2702 | 1362 | 680 |
| C10 | 0.800 | -0.572 | 0.824 | -9810 | -10489 | -3948 |
| C11 | 1.618 | 0.098 | 1.472 | 5895 | 8534 | -3916 |
| C12 | 1.955 | 0.008 | 2.698 | 1323 | -734 | 7935 |
| C13 | 1.271 | -1.092 | 3.556 | 12038 | 11256 | 5063 |
| C14 | 1.799 | -1.119 | 5.047 | -7715 | 1991 | -3559 |
| C15 | 0.559 | -1.850 | 2.948 | -6359 | -4833 | -6847 |
| C16 | 0.182 | -1.688 | 1.607 | 1325 | 1979 | -1749 |
| H17 | 2.430 | -1.818 | -3.107 | 2742 | -429 | -1997 |
| H18 | 0.833 | -2.430 | -2.626 | -112 | 687 | -230 |
| H19 | 2.519 | -0.263 | -1.328 | 931 | 1001 | 559 |
| H20 | -0.367 | -1.464 | -0.793 | 1433 | 932 | -423 |
| H21 | -0.225 | 0.232 | -3.302 | -1355 | 875 | 2226 |
| H22 | -2.179 | 1.179 | -4.340 | 1391 | 542 | 3787 |
| H23 | -2.919 | 2.128 | -1.286 | 339 | -337 | 86 |
| H24 | -3.969 | 4.078 | -2.279 | 1414 | -1575 | -1886 |
| H25 | -3.364 | 3.544 | -3.978 | 994 | 987 | -3283 |
| H26 | 2.059 | 0.914 | 0.753 | -134 | -909 | 1793 |
| H27 | 2.697 | 0.813 | 3.093 | -1424 | -1888 | -215 |
| H28 | 2.678 | -1.415 | 5.216 | 6997 | -2658 | 553 |
| H29 | 1.741 | -0.121 | 5.395 | -381 | 877 | 594 |
| H30 | 1.101 | -1.751 | 5.522 | -675 | -540 | 1208 |
| H31 | 0.087 | -2.528 | 3.495 | -2061 | -3484 | 1886 |
| H32 | -0.485 | -2.443 | 1.218 | -119 | 260 | -471 |